Conformers (computed, gas phase, atoms numbered as in the SMILES, hydrogens last, from a machine-learned potential, ±0.4 kJ/mol)

C1=C(c2ccncc2)[C@@H](c2ccco2)CC1

conformer: shape | ΔE (kJ/mol)
- 1: C1-C2-C3-C4 168°; C2-C9-C10-C11 15° | 0.0
- 2: C1-C2-C3-C4 -150°; C2-C9-C10-C11 -131° | 2.6
- 3: C1-C2-C3-C4 28°; C2-C9-C10-C11 36° | 4.2

C1=C(c2ccncc2)[C@@H](c2cccs2)CC1

- 1: C1-C2-C3-C4 -15°; C2-C9-C10-C11 25° | 0.0
- 2: C1-C2-C3-C4 28°; C2-C9-C10-C11 -137° | 1.4

C1=C[C@@H](C2CCC2)CC1

conformer: shape; ΔE (kJ/mol)
- 1: C2-C3-C4-C5 -69°; 0.0
- 2: C2-C3-C4-C5 -69°; 0.2
- 3: C2-C3-C4-C5 177°; 2.7
- 4: C2-C3-C4-C5 -170°; 3.3
- 5: C2-C3-C4-C5 -52°; 5.7

C1=C[C@@H]([C@@H]2CO2)CC1

- 1: C2-C3-C4-C5 -96°; 0.0
- 2: C2-C3-C4-C5 -95°; 0.4
- 3: C2-C3-C4-C5 28°; 0.7
- 4: C2-C3-C4-C5 30°; 1.0
- 5: C2-C3-C4-C5 154°; 3.3

C1=C[C@@H](Oc2ccccc2)CC1

conformer: shape | ΔE (kJ/mol)
- 1: C2-C3-O4-C5 -169°; C3-O4-C5-C6 -2° | 0.0
- 2: C2-C3-O4-C5 -80°; C3-O4-C5-C6 -175° | 1.3
- 3: C2-C3-O4-C5 65°; C3-O4-C5-C6 -84° | 11.5

C1=C[C@@H](c2ccco2)CC1

conformer: shape; ΔE (kJ/mol)
- 1: C2-C3-C4-C5 16°; 0.0
- 2: C2-C3-C4-C5 -123°; 1.5